Computed conformers of CC(C)(C)CNC(=O)CS(C)(=O)=O (gas phase, atoms numbered as in the SMILES, hydrogens last, machine-learned potential, ±0.4 kJ/mol)

{"conformer": "1", "shape": "C1-C2-C5-N6 60°; C2-C5-N6-C7 -99°; C5-N6-C7-O8 -6°; N6-C7-C9-S10 -82°; C7-C9-S10-C11 -62°", "delta_e_kj_per_mol": 0.00}
{"conformer": "2", "shape": "C1-C2-C5-N6 -179°; C2-C5-N6-C7 103°; C5-N6-C7-O8 -2°; N6-C7-C9-S10 -53°; C7-C9-S10-C11 -56°; hydrogen bond N6-H···O12 2.09 Å", "delta_e_kj_per_mol": 2.02}
{"conformer": "3", "shape": "C1-C2-C5-N6 -60°; C2-C5-N6-C7 -100°; C5-N6-C7-O8 -7°; N6-C7-C9-S10 -48°; C7-C9-S10-C11 -177°; hydrogen bond N6-H···O13 2.09 Å", "delta_e_kj_per_mol": 5.01}